Torsional profiles, calculated (isolated molecules, the rest relaxed at each angle, atoms numbered as in the SMILES, hydrogens last, ±0.004 eV)

**FC(F)(F)c1c[nH]c2ccccc12**

F1-C2-C5-C6 angle (degrees): energy (eV)
- -150: 0.024
- -120: 0.000
- -90: 0.025
- -60: 0.067
- -30: 0.025
- 0: 0.000
- 30: 0.025
- 60: 0.067
- 90: 0.025
- 120: 0.000
- 150: 0.024
- 180: 0.067

**CS(=O)(=O)n1ccc(=O)cc1**

C1-S2-N5-C6 angle (degrees): energy (eV)
- -150: 0.205
- -120: 0.068
- -90: 0.000
- -60: 0.056
- -30: 0.269
- 0: 0.356
- 30: 0.269
- 60: 0.056
- 90: 0.000
- 120: 0.068
- 150: 0.205
- 180: 0.356

**[SiH3]C/C=C/c1ccco1**

C3-C4-C5-C6 angle (degrees): energy (eV)
- -150: 0.051
- -120: 0.183
- -90: 0.234
- -60: 0.143
- -30: 0.070
- 0: 0.057
- 30: 0.070
- 60: 0.143
- 90: 0.234
- 120: 0.183
- 150: 0.051
- 180: 0.000